A relaxed molecule: computed positions (Å); atoms in the order of the SMILES, hydrogens last

C[S@@](=O)/C=C/[C@@H](O)Br

Double bonds: S2=O3, C4=C5

C6 [C@@H]: H14, O7, Br8 clockwise seen from C5
C4=C5 E: S2 and C6 on opposite sides

atom x y z
C1 -0.265 1.535 -2.237
S2 -1.478 0.670 -1.229
O3 -1.721 -0.639 -1.875
C4 -0.398 0.389 0.148
C5 -0.147 -0.863 0.515
C6 0.703 -1.206 1.680
O7 1.237 -0.074 2.255
Br8 -0.429 -2.195 2.991
H9 -0.764 1.805 -3.164
H10 0.067 2.431 -1.714
H11 0.565 0.859 -2.429
H12 -0.036 1.257 0.681
H13 -0.570 -1.683 -0.053
H14 1.454 -1.952 1.428
H15 1.778 -0.334 3.005